Proton affinities of O=CC(O)C(O)C1CCC1 (computed, gas phase, 298.15 K, machine-learned potential, ±0.5 kcal/mol)

| ion formed | atom | proton affinity (kcal/mol) |
| --- | --- | --- |
| O=CC(O)C([OH2+])C1CCC1 | O | 195.6 |
| OC(C=[OH+])C(O)C1CCC1 | O | 195.4 |
| O=CC([OH2+])C(O)C1CCC1 | O | 194.4 |